**Electron affinities of radicals (calculated, isolated molecules, 298.15 K, machine-learned potential, ±0.5 kcal/mol)**

radical                      anion                         electron affinity (kcal/mol)
CC[CH]C(=O)Nc1cccc(N(C)C)c1  CC[CH-]C(=O)Nc1cccc(N(C)C)c1  40.3
[CH2]C(=O)NCC(=O)C=C         C=CC(=O)CNC([CH2-])=O         42.6
C=CO[C](C=CCOC)C(=O)OC       C=CO[C-](C=CCOC)C(=O)OC       46.2
C=CC(=O)[CH]NC(C)=O          C=CC(=O)[CH-]NC(C)=O          46.7
[S]CCc1cccc(C2CC2)c1         [S-]CCc1cccc(C2CC2)c1         49.0
CP(C)[CH]C(=O)ON=Cc1ccccc1   CP(C)[CH-]C(=O)ON=Cc1ccccc1   52.6
CCCC(=O)[N]c1cccc(N(C)C)c1   CCCC(=O)[N-]c1cccc(N(C)C)c1   60.2
N#CC1=C[N]C=C1               N#Cc1cc[n-]c1                 72.5
C=CC(=O)C[N]C(C)=O           C=CC(=O)C[N-]C(C)=O           72.8